Calculated geometry (gas phase, Å, at the energy minimum):

**CO[C@]12[C@H](CCC[C@H](N)C1(O)O)C[C@@H]2C(C)(C)C, C14H27NO3**

45
CO[C@]12[C@H](CCC[C@H](N)C1(O)O)C[C@@H]2C(C)(C)C C14H27NO3
H -0.58 3.68 -1.95
H -1.97 0.95 1.69
C 1.36 -0.95 -0.94
H -3.53 -0.83 1.43
H -0.81 3.15 -0.26
C 1.83 0.74 1.05
O -0.53 1.68 -1.72
H 3.49 -0.64 0.71
H -0.70 -1.37 1.10
H 1.84 0.04 3.08
C 1.24 0.47 -0.35
O -1.39 1.29 0.99
H 2.17 2.37 2.42
H 3.80 1.02 0.16
H 2.30 -1.22 -1.42
H 0.22 0.12 2.38
C 3.32 0.42 0.94
N -2.58 -0.84 1.78
C -0.78 -1.70 -2.35
H -1.66 -1.22 -2.79
H -2.52 -1.59 2.45
C -1.46 0.31 -0.01
H 2.18 2.86 0.73
C 1.26 -0.13 2.17
H 1.79 1.14 -1.03
H 1.33 -1.19 1.94
O -2.62 0.48 -0.80
H 0.57 -0.10 -2.75
H -2.44 -3.02 0.41
C -1.65 -1.08 0.66
H -2.41 1.22 -1.38
C 1.69 2.21 1.46
H 3.83 0.64 1.88
C -0.26 2.97 -1.18
H -1.72 -3.54 -1.82
C -2.17 -2.19 -0.25
H -0.34 -3.16 -0.83
H -3.09 -1.84 -0.72
H -0.28 -2.23 -3.16
H 1.10 -1.71 -0.21
C -1.22 -2.72 -1.31
H 0.81 3.10 -1.00
C 0.17 -0.62 -1.87
C -0.23 0.54 -0.92
H 0.64 2.49 1.54

Rotational constants (GHz): 0.566, 0.373, 0.368

**CO[C@]12[C@H](CCC[C@@H](N)C1(O)O)C[C@H]2C(C)(C)C, C14H27NO3**

45
CO[C@]12[C@H](CCC[C@@H](N)C1(O)O)C[C@H]2C(C)(C)C C14H27NO3
H 0.44 0.50 3.70
C 1.28 -1.19 2.69
C -0.66 -2.45 -0.07
H 1.68 1.62 -3.36
H 2.46 0.57 -1.48
H -1.49 -3.05 -0.42
C 0.26 0.91 -1.13
C -1.13 -0.15 2.41
C -0.13 -0.06 0.03
H 0.97 -2.16 2.30
H -2.09 -0.12 -2.19
H 0.24 2.62 -3.20
C 1.74 0.79 -0.69
O -2.01 1.21 0.64
C 2.02 -0.39 1.62
H -1.96 1.61 -2.54
C 0.60 1.63 -3.46
C -1.58 0.62 -2.81
H 1.53 -0.92 -2.82
H -0.52 -2.64 0.99
C 0.08 -0.45 3.30
H 0.32 -0.93 -4.09
O -1.01 -1.11 -0.34
H 2.08 1.66 -0.14
H 0.24 -2.77 -0.60
H 3.03 -0.80 1.51
H -0.16 1.91 -0.97
H -2.64 -0.07 3.80
H 1.97 -1.40 3.51
O -0.02 1.80 1.63
H -0.28 2.54 1.07
H -1.81 0.43 -3.86
H 0.36 1.45 -4.51
N -2.17 0.56 3.16
H 1.59 -1.32 -0.26
C 0.46 -0.81 -3.02
H -1.75 1.30 3.71
C -0.83 0.71 1.17
H -1.57 -1.07 2.05
H -2.62 1.25 1.41
H -0.29 -1.03 4.15
H -0.07 -1.62 -2.52
H 2.13 0.64 1.97
C 1.38 -0.38 0.24
C -0.07 0.56 -2.59

Rotational constants (GHz): 0.696, 0.342, 0.315

**CO[C@]12[C@H](CCC[C@H]1S(N)(=O)=O)CC[C@@H](CN)[C@H]2C(C)C, C15H30N2O3S**

51
CO[C@]12[C@H](CCC[C@H]1S(N)(=O)=O)CC[C@@H](CN)[C@H]2C(C)C C15H30N2O3S
C 0.16 -2.56 -1.28
C 2.37 -0.31 -1.32
H 1.14 -2.72 -0.83
H -2.87 0.58 2.52
H 2.70 2.40 -1.28
C 0.59 0.18 0.42
H 0.32 -4.36 -2.25
O -0.32 2.06 3.85
H -0.57 -2.82 -0.52
H -2.40 -2.33 0.09
H -3.92 -0.06 -1.03
H -2.13 0.68 0.38
H -3.27 -1.25 1.15
H 3.27 0.09 -1.81
H -2.63 2.11 3.17
H 1.66 -1.38 -3.05
H -0.86 -3.43 -2.83
H 1.05 2.07 -1.72
C 1.25 3.13 0.13
H 2.67 -1.23 -0.83
N 0.09 -3.41 -2.48
C -0.47 -0.07 -0.67
H -0.51 0.87 -1.24
C -0.00 2.65 0.86
O 0.81 -1.08 1.03
H 1.85 -0.50 2.75
O -0.68 -0.35 3.35
H 1.05 4.08 -0.36
C 1.89 0.69 -0.28
C -2.29 -1.42 0.68
N -2.28 1.41 2.54
C 1.31 -0.62 -2.37
H 1.77 -2.21 2.37
H -0.28 3.35 1.64
C 1.88 -1.22 1.94
H -2.68 0.68 -2.04
H -1.56 -1.60 1.46
C -2.90 -0.16 -1.39
S -0.74 1.02 2.95
C 0.29 1.28 1.49
H 2.03 3.31 0.88
H -0.85 2.57 0.18
H 2.65 0.77 0.50
H 1.23 1.40 2.04
H -2.85 -1.07 -1.98
H -0.75 -1.10 -2.50
C -1.94 -0.22 -0.20
C 1.73 2.10 -0.88
H 2.85 -1.17 1.44
C 0.01 -1.10 -1.72
H 1.11 0.28 -2.97

Rotational constants (GHz): 0.418, 0.257, 0.222

**CO[C@]12[C@H](CCC[C@@H]1S(N)(=O)=O)CC[C@@H](CN)[C@H]2C(C)C, C15H30N2O3S**

51
CO[C@]12[C@H](CCC[C@@H]1S(N)(=O)=O)CC[C@@H](CN)[C@H]2C(C)C C15H30N2O3S
H -1.76 2.02 1.54
C -1.15 0.13 3.02
H -2.18 -0.61 0.59
C 0.20 -0.18 -1.81
C 0.97 -2.60 0.08
C -0.03 -0.48 2.18
H 2.01 -1.15 2.56
C -1.31 2.09 0.56
H -1.29 -0.48 3.91
H 1.43 0.01 0.72
H 1.62 0.38 3.31
O 2.72 0.30 -1.07
H 2.59 -1.74 -3.55
H -1.36 3.15 0.27
H 0.56 2.39 2.63
H -0.92 1.14 3.36
H -0.36 -1.49 1.95
H 0.91 -3.07 1.06
H -1.87 1.62 -1.46
C -0.31 -0.57 -0.38
C 0.94 2.54 1.62
O -0.27 -1.99 -0.24
C -2.09 1.26 -0.45
C -2.58 -1.01 -1.47
C -0.51 -1.00 -2.89
H -0.04 0.87 -1.97
H 1.19 -3.36 -0.67
H -3.16 1.42 -0.31
H -2.22 0.29 -3.16
H 2.69 2.11 0.65
N 2.38 -1.65 -2.57
H 0.98 -1.12 3.99
H 0.75 3.59 1.36
C 1.22 -0.60 3.06
C 0.36 0.16 0.81
H -2.52 -2.08 -1.25
H -3.64 -0.73 -1.43
H 0.61 1.93 -0.35
H -0.31 -2.05 -2.72
C -2.02 -0.74 -2.86
N 2.36 2.20 1.60
C -1.83 -0.25 -0.38
S 1.95 -0.10 -2.21
C 0.16 1.68 0.63
H -2.11 0.17 2.50
O 2.01 0.65 -3.43
H 1.80 -1.89 0.10
H -2.51 -1.39 -3.59
H 2.91 2.93 2.04
H -0.11 -0.73 -3.87
H 3.15 -1.95 -1.98

Rotational constants (GHz): 0.378, 0.283, 0.237

**CO[C@]12[C@H](CCC[C@@H]1S(N)(=O)=O)CC[C@@H](CN)[C@@H]2C(C)C, C15H30N2O3S**

51
CO[C@]12[C@H](CCC[C@@H]1S(N)(=O)=O)CC[C@@H](CN)[C@@H]2C(C)C C15H30N2O3S
H -2.24 -1.67 2.31
H -1.78 2.20 0.70
H -0.45 -0.02 2.81
H 2.32 -1.72 0.69
C 1.27 1.99 2.31
H 2.92 -0.55 -3.97
C -1.34 -0.84 -0.93
H 0.94 1.53 3.24
C -0.52 1.79 -1.97
C -1.86 -1.74 0.19
C -1.89 1.22 -2.33
H -2.88 -2.04 -0.05
C 0.09 -0.34 -0.63
H -1.47 1.84 2.39
C 0.37 -1.91 2.36
H -0.61 2.40 -1.08
H -1.27 -2.65 0.23
H -2.61 0.82 -0.34
H 2.68 -2.43 -0.89
H -0.15 2.44 -2.76
C 0.35 0.17 0.84
H 2.78 -0.69 -0.68
H 1.41 -0.04 0.99
N 2.35 -0.77 -3.17
C -0.39 -0.65 1.92
O 0.87 -1.55 -0.82
H -0.27 -2.46 3.06
H 2.21 -1.77 -3.05
H -3.28 -0.23 -1.56
S 0.91 -0.00 -3.34
H -0.93 3.36 1.71
O -0.10 -0.94 -3.74
O 1.20 1.12 -4.19
C 0.53 0.69 -1.71
N 1.66 -1.54 2.96
H -1.24 -1.44 -1.83
C -2.36 0.26 -1.24
C -1.05 2.30 1.50
H 0.56 -2.56 1.51
C -1.82 -1.03 1.53
C 0.31 1.69 1.15
H 1.32 3.07 2.48
H 1.51 -1.00 3.80
H -2.60 2.04 -2.43
H -2.44 -0.13 1.50
C 2.23 -1.58 -0.39
H 1.47 1.16 -1.43
H 2.28 1.63 2.09
H 0.71 2.23 0.29
H -1.85 0.71 -3.29
H 2.16 -2.37 3.24

Rotational constants (GHz): 0.441, 0.243, 0.223

**CO[C@]12[C@@H](CCCC[C@H]1F)[C@@H]1CCCCN[C@H]12, C14H24FNO**

41
CO[C@]12[C@@H](CCCC[C@H]1F)[C@@H]1CCCCN[C@H]12 C14H24FNO
F -0.04 2.72 0.14
H -3.73 0.16 2.15
C -0.52 0.48 -0.42
H -2.45 3.33 -0.32
H -3.69 2.34 1.40
C -3.01 0.31 1.35
C 1.88 -1.05 1.70
H 4.25 -2.22 -0.56
H -0.50 0.14 -2.98
C -2.33 2.25 -0.22
H 0.37 -1.81 0.34
H 1.72 -1.97 2.28
H 3.61 -0.11 0.83
C -2.76 1.82 1.19
H -1.93 -1.55 1.26
C 3.24 -1.12 0.99
H -0.74 2.24 -1.67
H 3.49 -0.05 -1.53
C 2.88 -0.96 -1.57
H 0.92 -1.35 -1.92
C 0.98 0.06 -0.50
H -3.00 1.79 -0.95
C -0.91 1.93 -0.63
H -1.63 -0.64 2.73
H -0.15 0.88 1.64
H 2.59 -2.72 -0.34
H -2.17 0.69 -2.73
H 3.95 -1.61 1.65
H -3.47 -0.05 0.43
C 3.24 -1.84 -0.37
N 1.49 -0.53 -1.72
H -2.04 2.18 1.92
C -0.49 0.02 1.05
O -1.36 -0.40 -1.15
C -1.47 -0.12 -2.54
H 3.15 -1.48 -2.49
H -1.85 -1.02 -3.01
C -1.76 -0.55 1.65
C 0.73 -0.85 0.72
H 1.60 0.91 -0.23
H 1.90 -0.23 2.42

Rotational constants (GHz): 0.798, 0.355, 0.320